Bond dissociation enthalpy by substituent, calculated (isolated molecules, 298.15 K, ±0.6 kcal/mol):

{"substituent": "amino", "molecule": "CC(C)(C)COC(=O)c1cccc(N)c1", "product": "[CH2]C(C)(C)C + Nc1cccc(C([O])=O)c1", "bond_dissociation_enthalpy_kcal_per_mol": 90.6}
{"substituent": "methylthio", "molecule": "CSc1cccc(C(=O)OCC(C)(C)C)c1", "product": "CSc1cccc(C([O])=O)c1 + [CH2]C(C)(C)C", "bond_dissociation_enthalpy_kcal_per_mol": 91.1}
{"substituent": "carbamoyl", "molecule": "CC(C)(C)COC(=O)c1cccc(C(N)=O)c1", "product": "[CH2]C(C)(C)C + NC(=O)c1cccc(C([O])=O)c1", "bond_dissociation_enthalpy_kcal_per_mol": 91.7}
{"substituent": "methoxycarbonyl", "molecule": "COC(=O)c1cccc(C(=O)OCC(C)(C)C)c1", "product": "COC(=O)c1cccc(C([O])=O)c1 + [CH2]C(C)(C)C", "bond_dissociation_enthalpy_kcal_per_mol": 91.6}
{"substituent": "cyano", "molecule": "CC(C)(C)COC(=O)c1cccc(C#N)c1", "product": "[CH2]C(C)(C)C + N#Cc1cccc(C([O])=O)c1", "bond_dissociation_enthalpy_kcal_per_mol": 92.6}
{"substituent": "cyclopropyl", "molecule": "CC(C)(C)COC(=O)c1cccc(C2CC2)c1", "product": "[CH2]C(C)(C)C + [O]C(=O)c1cccc(C2CC2)c1", "bond_dissociation_enthalpy_kcal_per_mol": 90.7}
{"substituent": "chloro", "molecule": "CC(C)(C)COC(=O)c1cccc(Cl)c1", "product": "[CH2]C(C)(C)C + [O]C(=O)c1cccc(Cl)c1", "bond_dissociation_enthalpy_kcal_per_mol": 91.8}
{"substituent": "methoxy", "molecule": "COc1cccc(C(=O)OCC(C)(C)C)c1", "product": "COc1cccc(C([O])=O)c1 + [CH2]C(C)(C)C", "bond_dissociation_enthalpy_kcal_per_mol": 91.0}
{"substituent": "bromo", "molecule": "CC(C)(C)COC(=O)c1cccc(Br)c1", "product": "[CH2]C(C)(C)C + [O]C(=O)c1cccc(Br)c1", "bond_dissociation_enthalpy_kcal_per_mol": 91.8}
{"substituent": "aminomethyl", "molecule": "CC(C)(C)COC(=O)c1cccc(CN)c1", "product": "[CH2]C(C)(C)C + NCc1cccc(C([O])=O)c1", "bond_dissociation_enthalpy_kcal_per_mol": 90.7}
{"substituent": "carboxy", "molecule": "CC(C)(C)COC(=O)c1cccc(C(=O)O)c1", "product": "[CH2]C(C)(C)C + [O]C(=O)c1cccc(C(=O)O)c1", "bond_dissociation_enthalpy_kcal_per_mol": 91.8}
{"substituent": "ethyl", "molecule": "CCc1cccc(C(=O)OCC(C)(C)C)c1", "product": "CCc1cccc(C([O])=O)c1 + [CH2]C(C)(C)C", "bond_dissociation_enthalpy_kcal_per_mol": 90.7}
{"substituent": "vinyl", "molecule": "C=Cc1cccc(C(=O)OCC(C)(C)C)c1", "product": "C=Cc1cccc(C([O])=O)c1 + [CH2]C(C)(C)C", "bond_dissociation_enthalpy_kcal_per_mol": 91.0}
{"substituent": "trifluoromethyl", "molecule": "CC(C)(C)COC(=O)c1cccc(C(F)(F)F)c1", "product": "[CH2]C(C)(C)C + [O]C(=O)c1cccc(C(F)(F)F)c1", "bond_dissociation_enthalpy_kcal_per_mol": 92.3}
{"substituent": "hydroxymethyl", "molecule": "CC(C)(C)COC(=O)c1cccc(CO)c1", "product": "[CH2]C(C)(C)C + [O]C(=O)c1cccc(CO)c1", "bond_dissociation_enthalpy_kcal_per_mol": 91.1}
{"substituent": "hydroxy", "molecule": "CC(C)(C)COC(=O)c1cccc(O)c1", "product": "[CH2]C(C)(C)C + [O]C(=O)c1cccc(O)c1", "bond_dissociation_enthalpy_kcal_per_mol": 91.2}
{"substituent": "acetoxy", "molecule": "CC(=O)Oc1cccc(C(=O)OCC(C)(C)C)c1", "product": "CC(=O)Oc1cccc(C([O])=O)c1 + [CH2]C(C)(C)C", "bond_dissociation_enthalpy_kcal_per_mol": 91.3}
{"substituent": "ethynyl", "molecule": "C#Cc1cccc(C(=O)OCC(C)(C)C)c1", "product": "C#Cc1cccc(C([O])=O)c1 + [CH2]C(C)(C)C", "bond_dissociation_enthalpy_kcal_per_mol": 91.5}
{"substituent": "formyl", "molecule": "CC(C)(C)COC(=O)c1cccc(C=O)c1", "product": "[CH2]C(C)(C)C + [O]C(=O)c1cccc(C=O)c1", "bond_dissociation_enthalpy_kcal_per_mol": 91.9}
{"substituent": "dimethylamino", "molecule": "CN(C)c1cccc(C(=O)OCC(C)(C)C)c1", "product": "CN(C)c1cccc(C([O])=O)c1 + [CH2]C(C)(C)C", "bond_dissociation_enthalpy_kcal_per_mol": 90.4}
{"substituent": "methyl", "molecule": "Cc1cccc(C(=O)OCC(C)(C)C)c1", "product": "Cc1cccc(C([O])=O)c1 + [CH2]C(C)(C)C", "bond_dissociation_enthalpy_kcal_per_mol": 90.7}
{"substituent": "acetamido", "molecule": "CC(=O)Nc1cccc(C(=O)OCC(C)(C)C)c1", "product": "CC(=O)Nc1cccc(C([O])=O)c1 + [CH2]C(C)(C)C", "bond_dissociation_enthalpy_kcal_per_mol": 91.3}
{"substituent": "H", "molecule": "CC(C)(C)COC(=O)c1ccccc1", "product": "[CH2]C(C)(C)C + [O]C(=O)c1ccccc1", "bond_dissociation_enthalpy_kcal_per_mol": 90.9}
{"substituent": "mercapto", "molecule": "CC(C)(C)COC(=O)c1cccc(S)c1", "product": "[CH2]C(C)(C)C + [O]C(=O)c1cccc(S)c1", "bond_dissociation_enthalpy_kcal_per_mol": 91.3}
{"substituent": "fluoro", "molecule": "CC(C)(C)COC(=O)c1cccc(F)c1", "product": "[CH2]C(C)(C)C + [O]C(=O)c1cccc(F)c1", "bond_dissociation_enthalpy_kcal_per_mol": 91.6}
{"substituent": "methylsulfonyl", "molecule": "CC(C)(C)COC(=O)c1cccc(S(C)(=O)=O)c1", "product": "[CH2]C(C)(C)C + CS(=O)(=O)c1cccc(C([O])=O)c1", "bond_dissociation_enthalpy_kcal_per_mol": 92.7}
{"substituent": "tert-butyl", "molecule": "CC(C)(C)COC(=O)c1cccc(C(C)(C)C)c1", "product": "[CH2]C(C)(C)C + CC(C)(C)c1cccc(C([O])=O)c1", "bond_dissociation_enthalpy_kcal_per_mol": 90.7}
{"substituent": "isopropyl", "molecule": "CC(C)c1cccc(C(=O)OCC(C)(C)C)c1", "product": "CC(C)c1cccc(C([O])=O)c1 + [CH2]C(C)(C)C", "bond_dissociation_enthalpy_kcal_per_mol": 90.7}
{"substituent": "nitro", "molecule": "CC(C)(C)COC(=O)c1cccc([N+](=O)[O-])c1", "product": "[CH2]C(C)(C)C + [O]C(=O)c1cccc([N+](=O)[O-])c1", "bond_dissociation_enthalpy_kcal_per_mol": 92.9}
{"substituent": "acetyl", "molecule": "CC(=O)c1cccc(C(=O)OCC(C)(C)C)c1", "product": "CC(=O)c1cccc(C([O])=O)c1 + [CH2]C(C)(C)C", "bond_dissociation_enthalpy_kcal_per_mol": 91.6}